# Bond dissociation enthalpies, calculated (isolated molecules, 298.15 K, some bonds left out, from a machine-learned potential, ±2 kJ/mol)

## C=CCNC=CCC(=O)O

{"bond": "C-H", "radicals_formed": "C=CCNC=[C]CC(=O)O + [H]", "bond_dissociation_enthalpy_kj_per_mol": 474}
{"bond": "C-H", "radicals_formed": "[CH]=CCNC=CCC(=O)O + [H]", "bond_dissociation_enthalpy_kj_per_mol": 469}
{"bond": "C-O", "radicals_formed": "C=CCNC=CC[C]=O + [OH]", "bond_dissociation_enthalpy_kj_per_mol": 458}
{"bond": "C-H", "radicals_formed": "C=[C]CNC=CCC(=O)O + [H]", "bond_dissociation_enthalpy_kj_per_mol": 452}
{"bond": "C-H", "radicals_formed": "C=CCN[C]=CCC(=O)O + [H]", "bond_dissociation_enthalpy_kj_per_mol": 448}
{"bond": "C-N", "radicals_formed": "C=CC[NH] + [CH]=CCC(=O)O", "bond_dissociation_enthalpy_kj_per_mol": 426}
{"bond": "C-C", "radicals_formed": "[CH]=CNCC=C + [CH2]C(=O)O", "bond_dissociation_enthalpy_kj_per_mol": 415}
{"bond": "C-C", "radicals_formed": "[CH]=C + [CH2]NC=CCC(=O)O", "bond_dissociation_enthalpy_kj_per_mol": 384}
{"bond": "N-H", "radicals_formed": "C=CC[N]C=CCC(=O)O + [H]", "bond_dissociation_enthalpy_kj_per_mol": 361}
{"bond": "C-H", "radicals_formed": "C=C[CH]NC=CCC(=O)O + [H]", "bond_dissociation_enthalpy_kj_per_mol": 331}
{"bond": "C-H", "radicals_formed": "C=CCNC=C[CH]C(=O)O + [H]", "bond_dissociation_enthalpy_kj_per_mol": 329}
{"bond": "C-C", "radicals_formed": "[CH2]C=CNCC=C + O=[C]O", "bond_dissociation_enthalpy_kj_per_mol": 321}
{"bond": "C-N", "radicals_formed": "[CH2]C=C + [NH]C=CCC(=O)O", "bond_dissociation_enthalpy_kj_per_mol": 245}

## C=CCNC=CCC(C)=O

{"bond": "C-H", "radicals_formed": "C=CCNC=[C]CC(C)=O + [H]", "bond_dissociation_enthalpy_kj_per_mol": 470}
{"bond": "C-H", "radicals_formed": "[CH]=CCNC=CCC(C)=O + [H]", "bond_dissociation_enthalpy_kj_per_mol": 466}
{"bond": "C-H", "radicals_formed": "C=[C]CNC=CCC(C)=O + [H]", "bond_dissociation_enthalpy_kj_per_mol": 452}
{"bond": "C-H", "radicals_formed": "C=CCN[C]=CCC(C)=O + [H]", "bond_dissociation_enthalpy_kj_per_mol": 448}
{"bond": "C-N", "radicals_formed": "C=CC[NH] + [CH]=CCC(C)=O", "bond_dissociation_enthalpy_kj_per_mol": 425}
{"bond": "C-C", "radicals_formed": "[CH]=CNCC=C + [CH2]C(C)=O", "bond_dissociation_enthalpy_kj_per_mol": 408}
{"bond": "C-H", "radicals_formed": "[CH2]C(=O)CC=CNCC=C + [H]", "bond_dissociation_enthalpy_kj_per_mol": 401}
{"bond": "C-C", "radicals_formed": "[CH]=C + [CH2]NC=CCC(C)=O", "bond_dissociation_enthalpy_kj_per_mol": 380}
{"bond": "N-H", "radicals_formed": "C=CC[N]C=CCC(C)=O + [H]", "bond_dissociation_enthalpy_kj_per_mol": 365}
{"bond": "C-C", "radicals_formed": "C=CCNC=CC[C]=O + [CH3]", "bond_dissociation_enthalpy_kj_per_mol": 354}
{"bond": "C-H", "radicals_formed": "C=CCNC=C[CH]C(C)=O + [H]", "bond_dissociation_enthalpy_kj_per_mol": 327}
{"bond": "C-H", "radicals_formed": "C=C[CH]NC=CCC(C)=O + [H]", "bond_dissociation_enthalpy_kj_per_mol": 316}
{"bond": "C-C", "radicals_formed": "[CH2]C=CNCC=C + C[C]=O", "bond_dissociation_enthalpy_kj_per_mol": 283}
{"bond": "C-N", "radicals_formed": "[CH2]C=C + CC(=O)CC=C[NH]", "bond_dissociation_enthalpy_kj_per_mol": 235}

## C=CCNC=CCCO

{"bond": "C-H", "radicals_formed": "[CH]=CCNC=CCCO + [H]", "bond_dissociation_enthalpy_kj_per_mol": 466}
{"bond": "C-H", "radicals_formed": "C=CCNC=[C]CCO + [H]", "bond_dissociation_enthalpy_kj_per_mol": 460}
{"bond": "C-H", "radicals_formed": "C=[C]CNC=CCCO + [H]", "bond_dissociation_enthalpy_kj_per_mol": 451}
{"bond": "C-H", "radicals_formed": "C=CCN[C]=CCCO + [H]", "bond_dissociation_enthalpy_kj_per_mol": 448}
{"bond": "O-H", "radicals_formed": "C=CCNC=CCC[O] + [H]", "bond_dissociation_enthalpy_kj_per_mol": 447}
{"bond": "C-C", "radicals_formed": "[CH]=CNCC=C + [CH2]CO", "bond_dissociation_enthalpy_kj_per_mol": 432}
{"bond": "C-N", "radicals_formed": "C=CC[NH] + [CH]=CCCO", "bond_dissociation_enthalpy_kj_per_mol": 421}
{"bond": "C-O", "radicals_formed": "[CH2]CC=CNCC=C + [OH]", "bond_dissociation_enthalpy_kj_per_mol": 403}
{"bond": "C-H", "radicals_formed": "C=CCNC=CC[CH]O + [H]", "bond_dissociation_enthalpy_kj_per_mol": 398}
{"bond": "C-C", "radicals_formed": "[CH]=C + [CH2]NC=CCCO", "bond_dissociation_enthalpy_kj_per_mol": 383}
{"bond": "C-H", "radicals_formed": "C=CCNC=C[CH]CO + [H]", "bond_dissociation_enthalpy_kj_per_mol": 356}
{"bond": "N-H", "radicals_formed": "C=CC[N]C=CCCO + [H]", "bond_dissociation_enthalpy_kj_per_mol": 349}
{"bond": "C-H", "radicals_formed": "C=C[CH]NC=CCCO + [H]", "bond_dissociation_enthalpy_kj_per_mol": 327}
{"bond": "C-C", "radicals_formed": "[CH2]C=CNCC=C + [CH2]O", "bond_dissociation_enthalpy_kj_per_mol": 296}
{"bond": "C-N", "radicals_formed": "[CH2]C=C + [NH]C=CCCO", "bond_dissociation_enthalpy_kj_per_mol": 228}